Vibrations of C1C[C@H]2CNCN[C@H]2C1, C7H14N2 (computed, gas phase, harmonic)

Harmonic vibrations (cm^-1): 92, 170, 206, 307, 332, 387, 418, 533, 618, 652, 679, 784, 811, 826, 856, 877, 909, 920, 961, 980, 1002, 1030, 1051, 1067, 1101, 1126, 1173, 1175, 1196, 1226, 1245, 1276, 1285, 1307, 1317, 1336, 1342, 1349, 1373, 1381, 1392, 1414, 1466, 1488, 1489, 1493, 1502, 1510, 1516, 2954, 2956, 3022, 3035, 3044, 3054, 3072, 3083, 3087, 3095, 3096, 3123, 3510, 3514
Zero-point energy: 133.8 kcal/mol
Entropy at 298.15 K (vibrations below 60 cm^-1 counted as 60): 358.4 J/(mol K)
Rotational constants (GHz): 2.844, 1.536, 1.242